## Reaction thermochemistry, computed (isolated molecules, 298.15 K, ±0.8 kcal/mol)

reaction: reaction enthalpy (kcal/mol), ΔG (kcal/mol)
CC(Br)CC1NC(=O)C1c1ccco1 -> C=CCC1NC(=O)C1c1ccco1 + Br (hydrogen bromide): 19.4, 8.2
O=C1NC(CCCBr)C1c1ccco1 -> C=CCC1NC(=O)C1c1ccco1 + Br (hydrogen bromide): 16.0, 4.5
O=C1NC(CC2CC=CCC2)C1c1ccco1 -> C=CCC1NC(=O)C1c1ccco1 + C=CC=C (1,3-butadiene): 39.0, 23.9
CC(O)CC1NC(=O)C1c1ccco1 -> C=CCC1NC(=O)C1c1ccco1 + O (water): 13.2, 1.7